**Electron affinities of radicals, computed (gas phase, 298.15 K, from a machine-learned potential, ±0.5 kcal/mol)**

radical: anion; electron affinity (kcal/mol)
- N[C](Br)C(=O)OCBr: N[C-](Br)C(=O)OCBr; 43.7
- COC(=O)[CH]OC(=O)C(N)S(C)(=O)=O: COC(=O)[CH-]OC(=O)C(N)S(C)(=O)=O; 54.3
- COC(=O)COC(=O)[C](N)S(C)(=O)=O: COC(=O)COC(=O)[C-](N)S(C)(=O)=O; 52.4
- [CH2]S(=O)(=O)C(N)C(=O)OCC(=O)OC: [CH2-]S(=O)(=O)C(N)C(=O)OCC(=O)OC; 62.0
- [CH2]C(=O)C1CC(C(N)=O)CO1: [CH2-]C(=O)C1CC(C(N)=O)CO1; 63.3
- CC(=O)[C]1CC(C(N)=O)CO1: CC(=O)[C-]1CC(C(N)=O)CO1; 40.4
- CC(=O)C1C[C](C(N)=O)CO1: CC(=O)C1C[C-](C(N)=O)CO1; 42.0
- CC(=O)C1CC(C([NH])=O)CO1: CC(=O)C1CC(C([NH-])=O)CO1; 78.0
- CN(C)c1nccnc1C([NH])=O: CN(C)c1nccnc1C([NH-])=O; 69.0